Bond dissociation enthalpy by substituent (computed, gas phase, 298.15 K, ±0.019 eV)

substituent,molecule,product,bond dissociation enthalpy (eV)
vinyl,C=CCC#CCC(N)=O,[CH2]C=C + [C]#CCC(N)=O,4.796
cyano,N#CCC#CCC(N)=O,[CH2]C#N + [C]#CCC(N)=O,4.962
dimethylamino,CN(C)CC#CCC(N)=O,[CH2]N(C)C + [C]#CCC(N)=O,5.053
mercapto,NC(=O)CC#CCS,[C]#CCC(N)=O + [CH2]S,5.101
hydroxy,NC(=O)CC#CCO,[C]#CCC(N)=O + [CH2]O,5.201
chloro,NC(=O)CC#CCCl,[C]#CCC(N)=O + [CH2]Cl,5.239
acetyl,CC(=O)CC#CCC(N)=O,[CH2]C(C)=O + [C]#CCC(N)=O,5.246
carboxy,NC(=O)CC#CCC(=O)O,[C]#CCC(N)=O + [CH2]C(=O)O,5.279
methoxycarbonyl,COC(=O)CC#CCC(N)=O,[CH2]C(=O)OC + [C]#CCC(N)=O,5.300
cyclopropyl,NC(=O)CC#CCC1CC1,[C]#CCC(N)=O + [CH2]C1CC1,5.322
carbamoyl,NC(=O)CC#CCC(N)=O,[CH2]C(N)=O + [C]#CCC(N)=O,5.342
fluoro,NC(=O)CC#CCF,[C]#CCC(N)=O + [CH2]F,5.358
acetoxy,CC(=O)OCC#CCC(N)=O,[CH2]OC(C)=O + [C]#CCC(N)=O,5.381
H,CC#CCC(N)=O,[CH3] + [C]#CCC(N)=O,5.466
isopropyl,CC(C)CC#CCC(N)=O,[CH2]C(C)C + [C]#CCC(N)=O,5.470
trifluoromethyl,NC(=O)CC#CCC(F)(F)F,[C]#CCC(N)=O + [CH2]C(F)(F)F,5.472
tert-butyl,CC(C)(C)CC#CCC(N)=O,[CH2]C(C)(C)C + [C]#CCC(N)=O,5.509
benzyl,NC(=O)CC#CCCc1ccccc1,[C]#CCC(N)=O + [CH2]Cc1ccccc1,5.547
aminomethyl,NCCC#CCC(N)=O,[CH2]CN + [C]#CCC(N)=O,5.551
methylsulfonyl,CS(=O)(=O)CC#CCC(N)=O,[CH2]S(C)(=O)=O + [C]#CCC(N)=O,5.589

substituent,molecule,product,bond dissociation enthalpy (eV)
dimethylamino,CN(C)c1cc(Cl)n[nH]1,CN(C)C1=CC(Cl)=N[N]1 + [H],3.738
hydroxy,Oc1cc(Cl)n[nH]1,OC1=CC(Cl)=N[N]1 + [H],4.069
methoxy,COc1cc(Cl)n[nH]1,COC1=CC(Cl)=N[N]1 + [H],4.107
acetamido,CC(=O)Nc1cc(Cl)n[nH]1,CC(=O)NC1=CC(Cl)=N[N]1 + [H],4.168
phenyl,Clc1cc(-c2ccccc2)[nH]n1,ClC1=N[N]C(c2ccccc2)=C1 + [H],4.273
vinyl,C=Cc1cc(Cl)n[nH]1,C=CC1=CC(Cl)=N[N]1 + [H],4.275
acetoxy,CC(=O)Oc1cc(Cl)n[nH]1,CC(=O)OC1=CC(Cl)=N[N]1 + [H],4.334
tert-butyl,CC(C)(C)c1cc(Cl)n[nH]1,CC(C)(C)C1=CC(Cl)=N[N]1 + [H],4.412
bromo,Clc1cc(Br)[nH]n1,ClC1=N[N]C(Br)=C1 + [H],4.423
isopropyl,CC(C)c1cc(Cl)n[nH]1,CC(C)C1=CC(Cl)=N[N]1 + [H],4.432
methyl,Cc1cc(Cl)n[nH]1,CC1=CC(Cl)=N[N]1 + [H],4.438
ethynyl,C#Cc1cc(Cl)n[nH]1,C#CC1=CC(Cl)=N[N]1 + [H],4.444
benzyl,Clc1cc(Cc2ccccc2)[nH]n1,ClC1=N[N]C(Cc2ccccc2)=C1 + [H],4.452
hydroxymethyl,OCc1cc(Cl)n[nH]1,OCC1=CC(Cl)=N[N]1 + [H],4.499
aminomethyl,NCc1cc(Cl)n[nH]1,NCC1=CC(Cl)=N[N]1 + [H],4.508
carbamoyl,NC(=O)c1cc(Cl)n[nH]1,NC(=O)C1=CC(Cl)=N[N]1 + [H],4.522
H,Clc1cc[nH]n1,ClC1=N[N]C=C1 + [H],4.566
trifluoromethyl,FC(F)(F)c1cc(Cl)n[nH]1,FC(F)(F)C1=CC(Cl)=N[N]1 + [H],4.639
nitro,O=[N+]([O-])c1cc(Cl)n[nH]1,O=[N+]([O-])C1=CC(Cl)=N[N]1 + [H],4.695
carboxy,O=C(O)c1cc(Cl)n[nH]1,O=C(O)C1=CC(Cl)=N[N]1 + [H],4.721

substituent,molecule,product,bond dissociation enthalpy (eV)
silyl,CC1([SiH3])OCCO1,CC1([SiH3])O[CH]CO1 + [H],4.115
dimethylphosphino,CP(C)C1(C)OCCO1,CP(C)C1(C)O[CH]CO1 + [H],4.117
isopropyl,CC(C)C1(C)OCCO1,CC(C)C1(C)O[CH]CO1 + [H],4.121
2-oxopropyl,CC(=O)CC1(C)OCCO1,CC(=O)CC1(C)O[CH]CO1 + [H],4.128
4-aminophenyl,CC1(c2ccc(N)cc2)OCCO1,CC1(c2ccc(N)cc2)O[CH]CO1 + [H],4.129
cyclopropyl,CC1(C2CC2)OCCO1,CC1(C2CC2)O[CH]CO1 + [H],4.130
ethyl,CCC1(C)OCCO1,CCC1(C)O[CH]CO1 + [H],4.135
4-methylphenyl,Cc1ccc(C2(C)OCCO2)cc1,Cc1ccc(C2(C)O[CH]CO2)cc1 + [H],4.142
propynyl,CC#CC1(C)OCCO1,CC#CC1(C)O[CH]CO1 + [H],4.146
phenoxy,CC1(Oc2ccccc2)OCCO1,CC1(Oc2ccccc2)O[CH]CO1 + [H],4.149
ethynyl,C#CC1(C)OCCO1,C#CC1(C)O[CH]CO1 + [H],4.158
trifluoromethyl,CC1(C(F)(F)F)OCCO1,CC1(C(F)(F)F)O[CH]CO1 + [H],4.164
difluoromethyl,CC1(C(F)F)OCCO1,CC1(C(F)F)O[CH]CO1 + [H],4.167
methylthio,CSC1(C)OCCO1,CSC1(C)O[CH]CO1 + [H],4.169
mercapto,CC1(S)OCCO1,CC1(S)O[CH]CO1 + [H],4.177
oxiranyl,CC1(C2CO2)OCCO1,CC1(C2CO2)O[CH]CO1 + [H],4.185
fluoro,CC1(F)OCCO1,CC1(F)O[CH]CO1 + [H],4.185
cyano,CC1(C#N)OCCO1,CC1(C#N)O[CH]CO1 + [H],4.192
methylsulfonyl,CC1(S(C)(=O)=O)OCCO1,CC1(S(C)(=O)=O)O[CH]CO1 + [H],4.206
trifluoromethoxy,CC1(OC(F)(F)F)OCCO1,CC1(OC(F)(F)F)O[CH]CO1 + [H],4.226